Calculated bonds broken and formed (gas phase, 298.15 K, bond dissociation enthalpies in kJ/mol, ±3 kJ/mol):

OCc1ccc(-c2ccccc2)o1 + CCl -> Cc1ccccc1 + OCc1ccc(Cl)o1; broken C-C in OCc1ccc(-c2ccccc2)o1 534.0, C-Cl in CCl 349.7; formed C-C in Cc1ccccc1 431.1, C-Cl in OCc1ccc(Cl)o1 423.1; ΔH 883.7 - 854.2 = 29.5 kJ/mol